Conformers, calculated (gas phase, atoms numbered as in the SMILES, hydrogens last, from a machine-learned potential, ±0.004 eV)

CC(=O)c1nncc2c(CCO)sc(C(C)=O)c12

conformer: shape, relative energy (eV)
1: C1-C2-C4-N5 54°; C8-C9-C10-C11 82°; C9-C10-C11-O12 64°; C10-C11-O12-H27 -74°; S13-C14-C15-C16 29°, 0.000
2: C1-C2-C4-N5 -51°; C8-C9-C10-C11 83°; C9-C10-C11-O12 -66°; C10-C11-O12-H27 174°; S13-C14-C15-C16 -31°, 0.002
3: C1-C2-C4-N5 -54°; C8-C9-C10-C11 -78°; C9-C10-C11-O12 179°; C10-C11-O12-H27 -180°; S13-C14-C15-C16 -29°, 0.026
4: C1-C2-C4-N5 17°; C8-C9-C10-C11 78°; C9-C10-C11-O12 -176°; C10-C11-O12-H27 -73°; S13-C14-C15-C16 -134°, 0.064
5: C1-C2-C4-N5 -15°; C8-C9-C10-C11 -82°; C9-C10-C11-O12 63°; C10-C11-O12-H27 87°; S13-C14-C15-C16 134°, 0.073

CC(=O)c1nncc2c1[C@H](S)C[C@H](F)C2

1: C1-C2-C4-N5 -39°; C9-C10-S11-H21 -68°, 0.000
2: C1-C2-C4-N5 -13°; C9-C10-S11-H21 92°, 0.040
3: C1-C2-C4-N5 -31°; C9-C10-S11-H21 90°, 0.061
4: C1-C2-C4-N5 -24°; C9-C10-S11-H21 86°, 0.062

CC(=O)c1nncc2c1[C@H](S)C[C@@H](F)C2

1: C1-C2-C4-N5 11°; C9-C10-S11-H21 77°, 0.000
2: C1-C2-C4-N5 -34°; C9-C10-S11-H21 -55°, 0.034
3: C1-C2-C4-N5 -23°; C9-C10-S11-H21 87°, 0.077
4: C1-C2-C4-N5 -38°; C9-C10-S11-H21 -72°, 0.081